Conformers, computed (isolated molecules, atoms numbered as in the SMILES, hydrogens last, from a machine-learned potential, ±0.1 kcal/mol):

O=C(Nc1nccnc1Oc1ccccc1)N[C@@H]1CCCOC1:

| conformer | shape | energy above the lowest (kcal/mol) |
| --- | --- | --- |
| 1 | O1-C2-N3-C4 177°; C2-N3-C4-N5 0°; N8-C9-O10-C11 -3°; C9-O10-C11-C12 -71°; O1-C2-N17-C18 -5°; N17 on C18 axial; hydrogen bond N17-H···N5 1.95 Å | 0.00 |
| 2 | O1-C2-N3-C4 178°; C2-N3-C4-N5 0°; N8-C9-O10-C11 -2°; C9-O10-C11-C12 99°; O1-C2-N17-C18 -3°; N17 on C18 equatorial; hydrogen bond N17-H···N5 1.94 Å | 1.22 |
| 3 | O1-C2-N3-C4 178°; C2-N3-C4-N5 4°; N8-C9-O10-C11 -7°; C9-O10-C11-C12 -75°; O1-C2-N17-C18 0°; N17 on C18 equatorial; hydrogen bond N17-H···N5 1.93 Å | 2.00 |
| 4 | O1-C2-N3-C4 178°; C2-N3-C4-N5 3°; N8-C9-O10-C11 1°; C9-O10-C11-C12 74°; O1-C2-N17-C18 -2°; hydrogen bond N17-H···N5 1.93 Å | 6.26 |

COc1ccc(NC(=S)NCC(C)=O)cc1:

| conformer | shape | energy above the lowest (kcal/mol) |
| --- | --- | --- |
| 1 | C1-O2-C3-C4 -178°; C5-C6-N7-C8 117°; C6-N7-C8-S9 -174°; N7-C8-N10-C11 -179°; C8-N10-C11-C12 -177° | 0.00 |
| 2 | C1-O2-C3-C4 179°; C5-C6-N7-C8 -117°; C6-N7-C8-S9 172°; N7-C8-N10-C11 -180°; C8-N10-C11-C12 176° | 0.00 |
| 3 | C1-O2-C3-C4 179°; C5-C6-N7-C8 -64°; C6-N7-C8-S9 -176°; N7-C8-N10-C11 180°; C8-N10-C11-C12 -177° | 0.14 |
| 4 | C1-O2-C3-C4 1°; C5-C6-N7-C8 -118°; C6-N7-C8-S9 175°; N7-C8-N10-C11 -179°; C8-N10-C11-C12 175° | 0.15 |
| 5 | C1-O2-C3-C4 -180°; C5-C6-N7-C8 -54°; C6-N7-C8-S9 167°; N7-C8-N10-C11 163°; C8-N10-C11-C12 -74° | 0.82 |

O=NOc1ncccc1C(=O)O:

| conformer | shape | energy above the lowest (kcal/mol) |
| --- | --- | --- |
| 1 | O1-N2-O3-C4 -167°; N2-O3-C4-N5 43°; C8-C9-C10-O11 -1°; C9-C10-O12-H16 0° | 0.00 |
| 2 | O1-N2-O3-C4 -169°; N2-O3-C4-N5 43°; C8-C9-C10-O11 9°; C9-C10-O12-H16 180° | 1.12 |
| 3 | O1-N2-O3-C4 -170°; N2-O3-C4-N5 45°; C8-C9-C10-O11 -159°; C9-C10-O12-H16 -178° | 1.60 |
| 4 | O1-N2-O3-C4 -168°; N2-O3-C4-N5 40°; C8-C9-C10-O11 132°; C9-C10-O12-H16 -9° | 7.72 |

C=C[C@@H](S/C=C/OC(C)=O)C(C)=O:

| conformer | shape | energy above the lowest (kcal/mol) |
| --- | --- | --- |
| 1 | C1-C2-C3-S4 110°; C2-C3-S4-C5 59°; C3-S4-C5-C6 -122°; C5-C6-O7-C8 -178°; C6-O7-C8-C9 180° | 0.00 |
| 2 | C1-C2-C3-S4 107°; C2-C3-S4-C5 60°; C3-S4-C5-C6 114°; C5-C6-O7-C8 -179°; C6-O7-C8-C9 -178° | 0.52 |
| 3 | C1-C2-C3-S4 123°; C2-C3-S4-C5 -173°; C3-S4-C5-C6 124°; C5-C6-O7-C8 177°; C6-O7-C8-C9 -179° | 0.80 |
| 4 | C1-C2-C3-S4 124°; C2-C3-S4-C5 -174°; C3-S4-C5-C6 123°; C5-C6-O7-C8 173°; C6-O7-C8-C9 179° | 0.83 |
| 5 | C1-C2-C3-S4 0°; C2-C3-S4-C5 -167°; C3-S4-C5-C6 126°; C5-C6-O7-C8 178°; C6-O7-C8-C9 180° | 1.47 |